Conformers (computed, gas phase, atoms numbered as in the SMILES, hydrogens last, ±0.1 kcal/mol):

C=Cc1cc([S@](C)=O)on1:

conformer	shape	energy above the lowest (kcal/mol)
1	C1-C2-C3-C4 1°; C4-C5-S6-C7 120°	0.00
2	C1-C2-C3-C4 0°; C4-C5-S6-C7 -137°	1.69
3	C1-C2-C3-C4 176°; C4-C5-S6-C7 -139°	3.21

S[C@H]1CCCC[C@H]2NCS[C@@H]12:

conformer	shape	energy above the lowest (kcal/mol)
1	H12-S1-C2-C3 -63°	0.00
2	H12-S1-C2-C3 172°	0.14
3	H12-S1-C2-C3 -60°	1.83
4	H12-S1-C2-C3 60°	2.78

S[C@H]1CCCC[C@@H]2NCS[C@H]12:

conformer	shape	energy above the lowest (kcal/mol)
1	H12-S1-C2-C3 -176°	0.00
2	H12-S1-C2-C3 -63°	0.91
3	H12-S1-C2-C3 62°	1.07
4	H12-S1-C2-C3 31°	1.35
5	H12-S1-C2-C3 -65°	2.48

N[C@H](C(=O)NCF)c1ccc(Cl)cc1:

conformer	shape	energy above the lowest (kcal/mol)
1	H15-N1-C2-C3 -72°; N1-C2-C3-O4 156°; C2-C3-N5-C6 177°; C3-N5-C6-F7 -92°; N1-C2-C8-C9 -159°	0.00
2	H15-N1-C2-C3 -32°; N1-C2-C3-O4 7°; C2-C3-N5-C6 -169°; C3-N5-C6-F7 90°; N1-C2-C8-C9 73°	2.53
3	H15-N1-C2-C3 -48°; N1-C2-C3-O4 -11°; C2-C3-N5-C6 -175°; C3-N5-C6-F7 91°; N1-C2-C8-C9 77°	2.72
4	H15-N1-C2-C3 155°; N1-C2-C3-O4 -26°; C2-C3-N5-C6 -8°; C3-N5-C6-F7 -78°; N1-C2-C8-C9 72°	3.61

COc1ccc2cccc(CN)c2c1:

conformer	shape	energy above the lowest (kcal/mol)
1	C1-O2-C3-C4 -179°; C9-C10-C11-N12 114°; C10-C11-N12-H25 -173°	0.00
2	C1-O2-C3-C4 180°; C9-C10-C11-N12 0°; C10-C11-N12-H25 -59°	0.56
3	C1-O2-C3-C4 180°; C9-C10-C11-N12 -100°; C10-C11-N12-H25 -170°	1.36
4	C1-O2-C3-C4 -1°; C9-C10-C11-N12 -103°; C10-C11-N12-H25 -57°	1.75
5	C1-O2-C3-C4 0°; C9-C10-C11-N12 0°; C10-C11-N12-H25 59°	2.23

O=C(Cc1ccccc1)SCCl:

conformer	shape	energy above the lowest (kcal/mol)
1	O1-C2-C3-C4 -84°; C2-C3-C4-C5 -106°; O1-C2-S10-C11 5°; C2-S10-C11-Cl12 89°	0.00
2	O1-C2-C3-C4 -89°; C2-C3-C4-C5 -114°; O1-C2-S10-C11 5°; C2-S10-C11-Cl12 88°	0.00
3	O1-C2-C3-C4 85°; C2-C3-C4-C5 -68°; O1-C2-S10-C11 1°; C2-S10-C11-Cl12 91°	0.06
4	O1-C2-C3-C4 -85°; C2-C3-C4-C5 74°; O1-C2-S10-C11 3°; C2-S10-C11-Cl12 178°	1.48
5	O1-C2-C3-C4 76°; C2-C3-C4-C5 104°; O1-C2-S10-C11 -2°; C2-S10-C11-Cl12 175°	1.49